# Electron affinities of radicals, calculated (gas phase, 298.15 K, ±2 kJ/mol)

radical                                anion                                   electron affinity (kJ/mol)
NC(=O)[C]1CCCC1C=NO                    NC(=O)[C-]1CCCC1C=NO                    150
NC(=O)C1CCCC1C=N[O]                    NC(=O)C1CCCC1C=N[O-]                    225
[NH]C(=O)C1CCCC1C=NO                   [NH-]C(=O)C1CCCC1C=NO                   301
[NH]C(=O)C1CCCCC1OC(=O)c1cccc2cnccc12  [NH-]C(=O)C1CCCCC1OC(=O)c1cccc2cnccc12  322